## Electron affinities of radicals, computed (isolated molecules, 298.15 K, ±2 kJ/mol)

radical: anion; electron affinity (kJ/mol)
- [O]N1CCN(C2CC2)CC1: [O-]N1CCN(C2CC2)CC1; 63
- [NH]Cc1cc(CN)ccn1: [NH-]Cc1cc(CN)ccn1; 104
- CC(=O)OCNC(=O)[CH]N: CC(=O)OCNC(=O)[CH-]N; 125
- [NH]Cc1ccnc(CN)c1: [NH-]Cc1ccnc(CN)c1; 126
- CC[CH]C(=O)c1cccc(OC(C)=O)c1: CC[CH-]C(=O)c1cccc(OC(C)=O)c1; 202
- [CH2]C(=O)OCNC(=O)CN: [CH2-]C(=O)OCNC(=O)CN; 218
- [CH2]C(=O)Oc1cccc(C(=O)CCC)c1: [CH2-]C(=O)Oc1cccc(C(=O)CCC)c1; 236
- C#CCNC(=O)[N]Cc1ccccc1: C#CCNC(=O)[N-]Cc1ccccc1; 265
- C#CC[N]C(=O)NCc1ccccc1: C#CC[N-]C(=O)NCc1ccccc1; 269
- CC(=O)OC[N]C(=O)CN: CC(=O)OC[N-]C(=O)CN; 308
- [C]#CCNC(=O)NCc1ccccc1: [C-]#CCNC(=O)NCc1ccccc1; 322
- NCC=CCP([O])(=O)O: NCC=CCP(=O)([O-])O; 390